Electron affinities of radicals (calculated, gas phase, 298.15 K, from a machine-learned potential, ±2 kJ/mol)

radical: anion; electron affinity (kJ/mol)
[NH]N1CCOC([N+](=O)[O-])C1: [NH-]N1CCOC([N+](=O)[O-])C1; 92
[O]c1ccccc1Br: [O-]c1ccccc1Br; 253